Calculated electron affinities of radicals (gas phase, 298.15 K, ±0.4 kcal/mol)

| radical | anion | electron affinity (kcal/mol) |
| --- | --- | --- |
| O=C[C](F)C=Cc1cccs1 | O=C[C-](F)C=Cc1cccs1 | 48.1 |
| O=C[C](O)C=CO | O=C[C-](O)C=CO | 37.1 |
| [O]C=CC(O)C=O | O=CC(O)C=C[O-] | 55.6 |